# Bonds broken and formed, computed (isolated molecules, 298.15 K, bond dissociation enthalpies in kcal/mol, ±0.5 kcal/mol)

CS(=O)(=O)c1ccnc(C2CC2)c1 + chlorine, ClCl → CS(=O)(=O)c1ccnc(Cl)c1 + chlorocyclopropane, ClC1CC1: ΔH -14.3 kcal/mol
  broken: C-C in CS(=O)(=O)c1ccnc(C2CC2)c1 112.0, Cl-Cl in chlorine, ClCl 57.8
  formed: C-Cl in CS(=O)(=O)c1ccnc(Cl)c1 92.4, C-Cl in chlorocyclopropane, ClC1CC1 91.7

CC(C=O)CCCN + hydrogen, [H][H] → propanal, CCC=O + CCCN: ΔH -9.1 kcal/mol
  broken: C-C in CC(C=O)CCCN 78.4, H-H in hydrogen, [H][H] 104.1
  formed: C-H in propanal, CCC=O 90.2, C-H in CCCN 101.4